Reaction enthalpies from bond strengths, calculated (isolated molecules, 298.15 K, bond dissociation enthalpies in kcal/mol, ±0.5 kcal/mol):

C=CC(CC1CO1)C(=O)O + ammonia (N) → C=CN + O=C(O)CCC1CO1; broken C-C in C=CC(CC1CO1)C(=O)O 93.2, N-H in ammonia (N) 107.2; formed C-N in C=CN 102.1, C-H in O=C(O)CCC1CO1 95.0; ΔH 200.4 - 197.1 = 3.3 kcal/mol

C=CCC(C[SiH3])C(=O)O + ammonia (N) → N[SiH3] + C=CCC(C)C(=O)O; broken Si-C in C=CCC(C[SiH3])C(=O)O 85.9, N-H in ammonia (N) 107.2; formed Si-N in N[SiH3] 103.2, C-H in C=CCC(C)C(=O)O 102.2; ΔH 193.1 - 205.4 = -12.3 kcal/mol